Conformers of C#Cc1nc(O)cc(SC)n1 (computed, gas phase, atoms numbered as in the SMILES, hydrogens last, from a machine-learned potential, ±0.004 eV)

{"conformer": "1", "shape": "N4-C5-O6-H13 0°; C7-C8-S9-C10 180°", "delta_e_ev": 0.000}
{"conformer": "2", "shape": "N4-C5-O6-H13 180°; C7-C8-S9-C10 -179°", "delta_e_ev": 0.207}